Acidities (calculated, isolated molecules, 298.15 K, ±0.5 kcal/mol):

**CC(=O)NCNC(=O)CN**

ion formed	atom	deprotonation enthalpy (kcal/mol)
CC(=O)NC[N-]C(=O)CN	N	348.4
CC(=O)[N-]CNC(=O)CN	N	349.9
[CH2-]C(=O)NCNC(=O)CN	C	366.6
CC(=O)NCNC(=O)[CH-]N	C	366.7

**CC(=O)NCNC(=O)CNC(C)=O**

ion formed	atom	deprotonation enthalpy (kcal/mol)
CC(=O)[N-]CC(=O)NCNC(C)=O	N	341.5
CC(=O)NC[N-]C(=O)CNC(C)=O	N	343.6
CC(=O)[N-]CNC(=O)CNC(C)=O	N	344.1
CC(=O)N[CH-]C(=O)NCNC(C)=O	C	357.3
[CH2-]C(=O)NCC(=O)NCNC(C)=O	C	359.9
[CH2-]C(=O)NCNC(=O)CNC(C)=O	C	363.9

**CC(=O)NCNC(=O)CO**

ion formed	atom	deprotonation enthalpy (kcal/mol)
CC(=O)NC[N-]C(=O)CO	N	342.4
CC(=O)[N-]CNC(=O)CO	N	347.5
CC(=O)NCNC(=O)C[O-]	O	355.1
[CH2-]C(=O)NCNC(=O)CO	C	362.6
CC(=O)NCNC(=O)[CH-]O	C	362.8

**CC(=O)NCNC(=O)COP(=O)(O)O**

ion formed	atom	deprotonation enthalpy (kcal/mol)
CC(=O)NCNC(=O)COP(=O)([O-])O	O	320.2

**CC(=O)NCNC(=O)CS(C)=O**

ion formed	atom	deprotonation enthalpy (kcal/mol)
CC(=O)NC[N-]C(=O)CS(C)=O	N	340.4
CC(=O)[N-]CNC(=O)CS(C)=O	N	343.6
CC(=O)NCNC(=O)[CH-]S(C)=O	C	345.1
[CH2-]S(=O)CC(=O)NCNC(C)=O	C	357.8
[CH2-]C(=O)NCNC(=O)CS(C)=O	C	363.6

**CC(=O)NCOC(F)(F)F**

ion formed	atom	deprotonation enthalpy (kcal/mol)
CC(=O)[N-]COC(F)(F)F	N	346.5
[CH2-]C(=O)NCOC(F)(F)F	C	363.3